Geometry (computed, gas phase, Å, at the energy minimum)

20
C8H5BrFN3O2
H -1.76 1.26 0.11
H -1.02 2.87 -1.38
N -3.32 -0.39 1.46
H 1.56 0.27 -1.18
O 1.53 3.49 -0.83
C -2.27 -0.76 1.15
C -0.30 -0.14 -0.13
C 0.99 -0.42 -0.58
H 1.44 -3.50 0.80
H 0.24 1.78 -1.99
F 2.80 -1.88 -0.68
N -0.96 1.02 -0.47
N 0.73 2.79 -0.23
Br -1.23 -3.54 2.08
C -0.31 2.09 -1.11
C -0.33 -2.29 1.01
C 0.94 -2.58 0.55
C -0.96 -1.08 0.68
O 0.66 2.63 0.97
C 1.56 -1.63 -0.24
SMILES: N#Cc1c(Br)cc(F)cc1NC[N+](=O)[O-]